Conformers (computed, gas phase, atoms numbered as in the SMILES, hydrogens last, ±0.4 kJ/mol):

NC(=O)N1C[C@@H](F)CC1=O

conformer  shape                                                                   relative energy (kJ/mol)
1          H11-N1-C2-O3 0°; N1-C2-N4-C5 -180°; hydrogen bond N1-H···O10 1.92 Å     0.0
2          H11-N1-C2-O3 -176°; N1-C2-N4-C5 -180°; hydrogen bond N1-H···O10 1.92 Å  6.0

NC(=O)N1C[C@@H](O)CC1=O

conformer  shape                                                                                      relative energy (kJ/mol)
1          H11-N1-C2-O3 -1°; N1-C2-N4-C5 180°; C5-C6-O7-H16 -60°; hydrogen bond N1-H···O10 1.92 Å     0.0
2          H11-N1-C2-O3 6°; N1-C2-N4-C5 180°; C5-C6-O7-H16 53°; hydrogen bond N1-H···O10 1.92 Å       2.8
3          H11-N1-C2-O3 -176°; N1-C2-N4-C5 -179°; C5-C6-O7-H16 -73°; hydrogen bond N1-H···O10 1.92 Å  3.9
4          H11-N1-C2-O3 -177°; N1-C2-N4-C5 -180°; C5-C6-O7-H16 59°; hydrogen bond N1-H···O10 1.92 Å   6.6